Calculated positions (Å) and forces (eV/Å, ±0.009), a distorted molecule. Atoms in the order of the SMILES, hydrogens last

C=C[C@H](N/C=C/c1ccccc1)[S@](C)=O

Energy above the relaxed shape: 1.54 eV

atom x y z Fx Fy Fz
C1 -1.64 1.09 2.60 2.25 -1.80 -1.29
C2 -0.36 1.49 2.49 -1.27 1.97 1.71
C3 0.81 0.65 2.11 -0.83 -0.78 -0.84
N4 0.50 -0.68 1.60 0.28 3.01 -2.70
C5 -0.04 -0.83 0.27 1.70 -2.94 5.06
C6 -0.20 0.06 -0.62 0.18 4.97 0.15
C7 -0.63 -0.21 -1.94 -1.44 1.53 -2.32
C8 -1.18 0.82 -2.70 -0.84 0.55 -1.93
C9 -1.69 0.66 -4.06 0.78 0.14 2.88
C10 -1.69 -0.58 -4.60 0.71 -2.68 -0.07
C11 -1.12 -1.70 -3.84 -0.89 5.72 0.93
C12 -0.63 -1.44 -2.57 -0.21 -0.96 -1.26
S13 1.87 0.43 3.60 1.69 1.84 -1.53
C14 3.42 -0.13 2.71 -3.82 1.38 -2.90
O15 1.34 -0.77 4.20 -1.04 -2.28 1.44
H16 -1.84 0.07 2.27 -0.28 0.27 0.28
H17 -2.44 1.68 2.91 -1.03 1.04 0.48
H18 -0.16 2.56 2.84 0.13 -1.48 -0.65
H19 1.32 1.20 1.35 0.91 0.34 -0.40
H20 0.36 -1.28 2.34 -0.77 -1.97 1.26
H21 -0.18 -1.88 0.09 -0.28 -0.51 -0.31
H22 -0.09 1.18 -0.27 -0.24 -2.20 -1.07
H23 -1.28 1.81 -2.29 0.16 0.28 0.28
H24 -2.13 1.48 -4.57 -0.08 0.50 -0.17
H25 -2.07 -0.75 -5.62 0.21 -0.01 0.53
H26 -1.03 -2.58 -4.31 0.27 -3.34 -1.29
H27 -0.19 -2.21 -2.02 0.67 -1.53 0.64
H28 4.01 -0.45 3.46 2.22 -0.93 2.09
H29 3.75 0.71 2.09 0.30 -0.39 0.52
H30 3.02 -0.93 2.05 0.53 0.26 0.47